## Reaction thermochemistry (calculated, isolated molecules, 298.15 K, machine-learned potential, ±0.8 kcal/mol)

reaction: heat of reaction (kcal/mol); ΔG (kcal/mol)
- Nc1cccc(NCS)c1 + chlorine (ClCl) -> Nc1ccc(Cl)c(NCS)c1 + hydrogen chloride (Cl): -30.0; -29.5
- Nc1cccc(NCS)c1 + nitric acid (O[N+](=O)[O-]) -> Nc1cc(NCS)cc([N+](=O)[O-])c1 + water (O): -31.4; -30.0
- Nc1cccc(NCS)c1 + nitric acid (O[N+](=O)[O-]) -> Nc1ccc([N+](=O)[O-])c(NCS)c1 + water (O): -33.8; -32.3
- Nc1cccc(NCS)c1 + chlorine (ClCl) -> Nc1cccc(NC(S)Cl)c1 + hydrogen chloride (Cl): -29.7; -29.2
- O=C(O)CNc1cccc(CO)c1 -> O=Cc1cccc(NCC(=O)O)c1 + hydrogen ([H][H]): 13.2; 4.9
- O=C(O)CNc1cccc(CO)c1 + nitric acid (O[N+](=O)[O-]) -> O=C(O)CNc1ccc([N+](=O)[O-])c(CO)c1 + water (O): -31.8; -29.4
- O=C(O)CNc1cccc(CO)c1 + methane (C) -> CCNc1cccc(CO)c1 + formic acid (O=CO): 8.9; 6.7
- O=C(O)CNc1cccc(CO)c1 + methanol (CO) -> COC(=O)CNc1cccc(CO)c1 + water (O): -5.2; -3.9